## Computed reaction enthalpies from bond strengths (isolated molecules, 298.15 K, bond dissociation enthalpies in kcal/mol, ±0.5 kcal/mol)

FC(F)c1cscn1 + CCl → CC(F)F + Clc1cscn1
Broken: C-C in FC(F)c1cscn1 107.2, C-Cl in CCl 83.6
Formed: C-C in CC(F)F 97.1, C-Cl in Clc1cscn1 96.8
ΔH = 190.8 - 193.9 = -3.1 kcal/mol